Calculated positions (nm) and forces (kJ/mol/nm, ±9), a distorted molecule. Atoms in the order of the SMILES, hydrogens last

O=C(/C=C/CO)CF

Energy above the relaxed shape: 101.9 kJ/mol

atom x y z Fx Fy Fz
O1 -0.1898 -0.0055 0.1461 1406 -1280 -4571
C2 -0.1455 -0.0354 0.0260 -2698 1103 4458
C3 -0.0086 -0.0094 -0.0131 1516 900 2904
C4 0.0809 0.0387 0.0869 -2488 -193 -3002
C5 0.2192 0.0774 0.0559 925 -3742 -726
O6 0.2610 0.0535 -0.0802 -453 210 1016
C7 -0.2460 -0.0973 -0.0760 1586 -1825 3832
F8 -0.1839 -0.1154 -0.1895 1166 -223 -3109
H9 0.0148 -0.0307 -0.1153 652 -31 -137
H10 0.0445 0.0726 0.1843 -171 -628 -260
H11 0.2337 0.1763 0.0787 588 2300 907
H12 0.2823 0.0081 0.1180 -143 979 -377
H13 0.2127 0.1209 -0.1273 -16 101 -656
H14 -0.3278 -0.0344 -0.0858 -1659 990 -126
H15 -0.2708 -0.2010 -0.0367 -210 1341 -151

Bond to hydrogen, length, relaxed length, force on H away from its neighbour:
C3–H9 0.1070 0.1080 280
C4–H10 0.1094 0.1085 -369
C5–H11 0.1025 0.1095 2504
C5–H12 0.1124 0.1091 -892
O6–H13 0.0954 0.0959 403
C7–H14 0.1037 0.1088 1922
C7–H15 0.1136 0.1089 -1230